## Heats of reaction, computed (gas phase, 298.15 K, ±0.7 kcal/mol)

reaction,type,ΔH (kcal/mol),Gibbs energy of reaction (kcal/mol)
CC(=O)C(CC#N)C(=O)O + methane (C) -> acetonitrile (CC#N) + CC(=O)C(C)C(=O)O,exchange of groups with methane,0.9,0.2
CC(=O)CC(C)C(=O)O + methane (C) -> acetaldehyde (CC=O) + CCC(C)C(=O)O,exchange of groups with methane,10.7,8.7
CC(=O)CC(CBr)C(=O)O + methanol (CO) -> COC(=O)C(CBr)CC(C)=O + water (O),esterification with methanol,-5.4,-4.0
CC(=O)CC(CCC#N)C(=O)O + methanol (CO) -> COC(=O)C(CCC#N)CC(C)=O + water (O),esterification with methanol,-5.2,-4.5
CC(=O)CCC(C(=O)O)N(C)C + chlorine (ClCl) -> CC(=O)CC(Cl)C(C(=O)O)N(C)C + hydrogen chloride (Cl),chlorination of a saturated carbon,-30.5,-28.7
CC(=O)CCC(C(=O)O)c1ccc(C#N)cc1 + methylamine (CN) -> CNC(=O)C(CCC(C)=O)c1ccc(C#N)cc1 + water (O),condensation of the acid with methylamine,-8.3,-7.8
CC(=O)CCC(CN)C(=O)O + methylamine (CN) -> CNC(=O)C(CN)CCC(C)=O + water (O),condensation of the acid with methylamine,-7.2,-6.8
CC(=O)NC(C)C(=O)O -> CCNC(C)=O + carbon dioxide (O=C=O),loss of carbon dioxide,-4.8,-16.8